Relaxed molecules, calculated positions (Å). Atoms in no particular order

atom  x (Å)   y (Å)   z (Å)
C1    1.710   -1.022  -1.854
H2    1.633   -1.838  0.153
O3    -3.223  1.178   1.831
O4    -0.229  -1.201  -0.467
H5    1.519   1.891   -3.753
C6    1.180   0.131   -2.648
C7    1.210   -1.020  -0.426
P8    -1.769  1.131   2.382
O9    -0.893  0.597   1.145
H10   3.025   1.044   -3.102
O11   -2.533  -1.225  0.588
H12   2.800   -0.988  -1.827
O13   -1.492  0.320   3.568
H14   -0.660  -1.357  2.800
C15   1.948   1.072   -3.195
O16   -1.404  2.646   2.487
O17   -0.379  -1.717  1.938
H18   0.103   0.185   -2.760
H19   1.418   -1.968  -2.314
H20   -0.865  2.824   3.262
H21   1.427   -0.071  0.065
P22   -1.112  -0.961  0.779
H23   -3.414  0.351   1.347

Bonds of each atom but hydrogen, with their lengths:
C1: C6 1.497, C7 1.513, H12 1.091, H19 1.092
O3: P8 1.556, H23 0.977
O4: C7 1.451, P22 1.546
C6: C1 1.497, C15 1.332, H18 1.084
C7: C1 1.513, H2 1.088, O4 1.451, H21 1.090
P8: O3 1.556, O9 1.607, O13 1.463, O16 1.562
O9: P8 1.607, P22 1.615
O11: P22 1.458
O13: P8 1.463
C15: H5 1.080, C6 1.332, H10 1.081
O16: P8 1.562, H20 0.961
O17: H14 0.976, P22 1.566
P22: O4 1.546, O9 1.615, O11 1.458, O17 1.566

Double bonds: C6=C15, P8=O13, O11=P22

SMILES: C=CCCO[P@@](=O)(O)OP(=O)(O)O

Atoms in the order of the SMILES: C15, C6, C1, C7, O4, P22, O11, O17, O9, P8, O13, O3, O16

---

atom  x (Å)   y (Å)   z (Å)
C1    -0.757  0.621   -0.148
F2    1.506   1.984   -2.630
C3    -0.132  -0.517  0.542
C4    1.249   1.071   -1.617
H5    1.996   1.206   -0.836
H6    1.360   0.067   -2.021
H7    -1.874  -1.584  1.123
H8    -1.764  0.889   0.143
O9    1.001   -0.898  0.300
H10   -1.238  -0.496  2.354
H11   -0.645  2.144   -1.580
H12   0.619   -2.290  1.723
C13   -0.950  -1.229  1.592
C14   -0.132  1.316   -1.106
O15   -0.242  -2.286  2.162

Bonds of each atom but hydrogen, with their lengths:
C1: C3 1.470, H8 1.082, C14 1.338
F2: C4 1.388
C3: C1 1.470, O9 1.220, C13 1.509
C4: F2 1.388, H5 1.089, H6 1.088, C14 1.493
O9: C3 1.220
C13: C3 1.509, H7 1.095, H10 1.096, O15 1.394
C14: C1 1.338, C4 1.493, H11 1.083
O15: H12 0.966, C13 1.394

Double bonds: C1=C14, C3=O9

C1=C14 Z: C3 and C4 on the same side

SMILES: O=C(/C=C\CF)CO

Atoms in the order of the SMILES: O9, C3, C1, C14, C4, F2, C13, O15

---

atom  x (Å)   y (Å)   z (Å)
H1    5.305   0.680   -1.799
C2    -3.299  -0.123  1.365
F3    -4.884  1.077   2.618
C4    2.873   1.122   -1.043
C5    0.905   -1.285  -1.181
H6    2.409   -2.472  -0.302
C7    -1.697  0.208   -0.394
H8    1.856   -2.981  -1.992
C9    3.719   2.106   -1.391
S10   1.232   1.379   -0.556
H11   0.271   -1.121  -2.044
H12   1.398   -0.611  0.775
H13   -0.190  -0.950  2.409
C14   -3.007  0.264   0.063
F15   -5.605  -0.003  0.903
H16   -3.797  0.602   -0.591
C17   -2.288  -0.560  2.213
C18   1.771   -2.298  -1.160
H19   -2.521  -0.859  3.224
F20   -5.003  -1.069  2.678
H21   -1.472  0.515   -1.406
C22   0.749   -0.320  -0.050
O23   5.912   2.570   -2.152
C24   -0.979  -0.610  1.751
H25   3.202   0.088   -1.085
C26   -4.702  -0.032  1.888
C27   5.076   1.762   -1.810
C28   -0.673  -0.231  0.445
H29   3.443   3.151   -1.379

Bonds of each atom but hydrogen, with their lengths:
C2: C14 1.389, C17 1.390, C26 1.500
F3: C26 1.340
C4: C9 1.344, S10 1.731, H25 1.086
C5: H11 1.083, C18 1.333, C22 1.495
C7: C14 1.389, H21 1.081, C28 1.395
C9: C4 1.344, C27 1.461, H29 1.081
S10: C4 1.731, C22 1.837
C14: C2 1.389, C7 1.389, H16 1.080
F15: C26 1.337
C17: C2 1.390, H19 1.080, C24 1.389
C18: C5 1.333, H6 1.083, H8 1.080
F20: C26 1.338
C22: C5 1.495, S10 1.837, H12 1.089, C28 1.508
O23: C27 1.212
C24: H13 1.082, C17 1.389, C28 1.394
C26: C2 1.500, F3 1.340, F15 1.337, F20 1.338
C27: H1 1.106, C9 1.461, O23 1.212
C28: C7 1.395, C22 1.508, C24 1.394

Double bonds: C4=C9, C5=C18, O23=C27
Aromatic bonds: C2:C14, C2:C17, C7:C14, C7:C28, C17:C24, C24:C28

C22 [C@@H]: H12, S10, C28 clockwise seen from C5
C4=C9 E: S10 and C27 on opposite sides

SMILES: C=C[C@@H](S/C=C/C=O)c1ccc(C(F)(F)F)cc1

Atoms in the order of the SMILES: C18, C5, C22, S10, C4, C9, C27, O23, C28, C24, C17, C2, C26, F15, F20, F3, C14, C7